# Cube of single atoms of Cl and Na, Na9Cl9, computed

Start (Å):
Na 2.96 0.02 0.05
Na 5.59 0.02 -0.03
Na 5.86 2.42 0.03
Na 5.90 5.14 0.06
Cl 3.82 5.83 -0.04
Cl 0.96 5.73 0.02
Cl 0.06 3.90 0.00
Na -0.03 -0.08 4.36
Cl 3.94 0.08 5.76
Cl 5.77 0.82 5.88
Cl 5.85 3.66 5.82
Cl 5.35 5.88 5.79
Na 2.41 5.84 5.78
Cl 0.04 5.56 5.92
Cl 0.00 2.86 5.66
Na 5.87 0.00 2.89
Na 5.72 5.69 2.86
Na 0.10 5.85 2.87

Relaxed: Na9Cl9
Energy released: 30.7 eV, ±2%


# Heart of single atoms of H, Na and O, Na6H6O7

Start (Å):
O (-0.10, 2.03, 0.10); Na (2.50, 4.66, 0.01); O (4.41, 4.57, -0.05); H (5.75, 3.32, -0.02); Na (6.35, 1.51, 0.00); O (5.66, -0.34, -0.02); H (4.58, -1.94, 0.04); Na (3.12, -3.17, -0.05); O (1.78, -4.34, 0.01); H (0.47, -5.88, -0.07); Na (-1.58, -4.50, 0.09); O (-3.14, -3.18, -0.11); H (-4.45, -1.90, -0.05); Na (-5.71, -0.40, 0.00); O (-6.37, 1.48, 0.01); H (-5.88, 3.23, 0.04); Na (-4.37, 4.48, -0.03); O (-2.53, 4.67, -0.03); H (-0.86, 3.65, 0.04)

Relaxed: Na6H6O7
Energy released: 33.6 eV, ±2%

Heated to 2200 K, 1.5 ps at each temperature: Na6H4O6 and H2O


# Wheel of single atoms of Al, Cl and H, Al9H9Cl8

Start (Å):
H 4.25 1.50 -0.07
Al 3.40 2.89 -0.05
Cl 2.22 3.99 0.03
H 0.75 4.35 -0.01
Al -0.80 4.49 -0.05
Cl -2.36 4.03 -0.03
H -3.38 2.85 0.11
Al -4.27 1.55 -0.11
Cl -4.67 -0.15 0.04
H -4.19 -1.57 -0.03
Al -3.47 -2.81 0.07
Cl -2.39 -3.94 0.06
H -0.78 -4.50 -0.01
Al 0.70 -4.47 0.05
Cl 2.32 -4.07 0.05
H 3.50 -2.79 -0.00
Al 4.17 -1.55 0.03
Cl -3.03 0.09 0.06
H -1.50 -0.08 0.06
Al 0.05 0.06 0.06
Cl 1.55 0.02 -0.01
H 3.11 -0.04 0.03
Al -0.03 -3.13 -0.04
Cl -0.04 -1.61 -0.03
H -0.03 1.47 -0.08
Al -0.07 3.10 -0.07

Relaxed: Al7H8Cl5, AlCl2 and AlHCl
Energy released: 2376 kcal/mol, ±2%

Relaxed positions (Å):
H 0.29 2.93 -0.47
Al 1.73 2.32 0.11
Cl 1.42 3.08 2.19
H -1.26 2.79 3.82
Al -1.17 3.85 0.14
Cl -0.86 5.66 -0.89
H -5.25 1.04 -0.58
Al -3.94 1.40 0.17
Cl -4.02 2.35 2.07
H -2.92 0.12 0.40
Al -2.12 -1.35 -0.67
Cl -1.37 -5.61 -1.62
H 2.38 -8.36 -0.20
Al 2.41 -6.99 -0.95
Cl 4.12 -6.53 -2.05
H 2.15 2.05 -1.57
Al 3.93 1.96 -1.47
Cl -2.75 2.77 -1.20
H -1.32 -1.24 1.05
Al -0.87 0.37 0.96
Cl 1.55 0.14 0.53
H 3.39 2.62 0.17
Al 0.58 -5.21 -1.01
Cl 0.97 -3.24 -0.43
H -1.06 0.15 -0.71
Al -1.02 2.60 2.29

Heated to 2200 K, 1.5 ps at each temperature: Al3H3Cl, 2 AlH2Cl, AlHCl2, AlHCl and 2 AlCl